Calculated bonds broken and formed (gas phase, 298.15 K, bond dissociation enthalpies in kJ/mol, ±2 kJ/mol)

N#CCc1ccno1 + chlorine (ClCl) → N#CCc1oncc1Cl + hydrogen chloride (Cl); broken C-H in N#CCc1ccno1 513, Cl-Cl in chlorine (ClCl) 242; formed C-Cl in N#CCc1oncc1Cl 420, H-Cl in hydrogen chloride (Cl) 431; ΔH 755 - 851 = -96 kJ/mol